Vibrations, computed (isolated molecules, harmonic)

CNc1ccc(C#N)cc1O, C8H8N2O

Harmonic vibrations (cm^-1): 75, 128, 134, 183, 211, 225, 294, 325, 334, 405, 430, 454, 488, 519, 542, 620, 625, 703, 740, 789, 824, 871, 948, 964, 1088, 1128, 1158, 1178, 1188, 1197, 1283, 1316, 1337, 1388, 1467, 1476, 1497, 1513, 1537, 1583, 1635, 1669, 2273, 3009, 3080, 3146, 3183, 3205, 3220, 3648, 3848
Zero-point energy: 93.0 kcal/mol
Entropy at 298.15 K (vibrations below 60 cm^-1 counted as 60): 411.6 J/(mol K)
Rotational constants (GHz): 2.505, 0.682, 0.538

CNc1ccc(C(=O)NC2CNC2)c(N(C)c2cncnn2)c1, C15H19N7O

Harmonic vibrations (cm^-1): 9, 15, 30, 40, 57, 67, 73, 81, 121, 142, 151, 164, 175, 198, 216, 229, 252, 276, 296, 322, 334, 378, 394, 396, 412, 440, 464, 497, 511, 518, 581, 629, 640, 642, 648, 670, 673, 728, 742, 775, 788, 792, 842, 851, 861, 868, 892, 915, 959, 976, 977, 1004, 1008, 1019, 1027, 1038, 1064, 1079, 1098, 1117, 1118, 1138, 1151, 1155, 1162, 1168, 1182, 1185, 1207, 1214, 1225, 1255, 1272, 1285, 1289, 1295, 1302, 1333, 1363, 1372, 1379, 1392, 1416, 1439, 1446, 1472, 1476, 1490, 1498, 1506, 1507, 1516, 1531, 1532, 1549, 1560, 1577, 1615, 1620, 1661, 1723, 2991, 2999, 3008, 3032, 3082, 3101, 3105, 3119, 3144, 3154, 3159, 3175, 3175, 3192, 3215, 3217, 3543, 3558, 3642
Zero-point energy: 214.9 kcal/mol
Entropy at 298.15 K (vibrations below 60 cm^-1 counted as 60): 641.9 J/(mol K)
Rotational constants (GHz): 0.320, 0.203, 0.141

CNc1ccc(C(=O)c2ccnnn2)c(C(F)(F)F)c1, C12H9F3N4O

Harmonic vibrations (cm^-1): 25, 39, 49, 70, 87, 115, 147, 157, 162, 172, 213, 258, 268, 287, 296, 324, 334, 364, 374, 400, 450, 464, 513, 534, 577, 604, 637, 662, 677, 683, 722, 742, 763, 772, 814, 837, 886, 891, 895, 934, 967, 982, 1012, 1018, 1071, 1092, 1094, 1150, 1157, 1162, 1190, 1196, 1207, 1218, 1285, 1291, 1306, 1337, 1350, 1379, 1426, 1436, 1473, 1498, 1527, 1540, 1565, 1576, 1606, 1623, 1664, 1726, 3015, 3086, 3148, 3202, 3202, 3209, 3223, 3228, 3648
Zero-point energy: 127.6 kcal/mol
Entropy at 298.15 K (vibrations below 60 cm^-1 counted as 60): 559.4 J/(mol K)
Rotational constants (GHz): 0.473, 0.236, 0.171

CNc1ccc(C(C)(C)C)c2c1ccc1ccccc12, C19H21N

Harmonic vibrations (cm^-1): 51, 64, 76, 96, 124, 160, 164, 200, 206, 218, 241, 260, 266, 279, 302, 318, 331, 336, 387, 418, 434, 439, 470, 493, 495, 530, 532, 561, 571, 605, 630, 650, 662, 718, 728, 740, 765, 806, 827, 829, 832, 858, 884, 901, 935, 948, 950, 965, 969, 971, 979, 999, 1048, 1052, 1053, 1069, 1110, 1141, 1153, 1162, 1169, 1181, 1199, 1212, 1229, 1236, 1244, 1273, 1285, 1301, 1319, 1351, 1366, 1398, 1401, 1407, 1435, 1446, 1460, 1469, 1478, 1484, 1489, 1495, 1497, 1504, 1510, 1515, 1531, 1532, 1548, 1569, 1618, 1631, 1648, 1661, 2995, 3029, 3035, 3042, 3086, 3099, 3101, 3111, 3120, 3131, 3136, 3169, 3173, 3178, 3186, 3196, 3198, 3203, 3215, 3242, 3604
Zero-point energy: 220.6 kcal/mol
Entropy at 298.15 K (vibrations below 60 cm^-1 counted as 60): 554.3 J/(mol K)
Rotational constants (GHz): 0.443, 0.324, 0.205

CNc1ccc(C(C)(C)SC)cc1, C11H17NS

Harmonic vibrations (cm^-1): 41, 59, 82, 115, 151, 178, 190, 209, 243, 245, 256, 311, 321, 329, 345, 395, 408, 421, 466, 474, 547, 568, 628, 648, 737, 742, 756, 825, 828, 843, 926, 952, 959, 976, 978, 982, 1026, 1032, 1083, 1126, 1132, 1154, 1169, 1182, 1193, 1212, 1282, 1297, 1339, 1352, 1359, 1398, 1417, 1433, 1468, 1472, 1488, 1490, 1494, 1496, 1506, 1511, 1517, 1534, 1563, 1628, 1667, 2997, 3032, 3035, 3042, 3082, 3107, 3112, 3127, 3129, 3131, 3137, 3141, 3164, 3190, 3194, 3210, 3617
Zero-point energy: 162.4 kcal/mol
Entropy at 298.15 K (vibrations below 60 cm^-1 counted as 60): 494.1 J/(mol K)
Rotational constants (GHz): 1.470, 0.365, 0.359

CNc1ccc(C(C)C)cc1, C10H15N

Harmonic vibrations (cm^-1): 34, 77, 116, 167, 198, 234, 237, 257, 266, 313, 397, 418, 429, 449, 510, 553, 596, 652, 714, 743, 824, 830, 838, 914, 930, 946, 968, 973, 1029, 1069, 1086, 1129, 1142, 1154, 1179, 1180, 1204, 1249, 1290, 1321, 1349, 1350, 1384, 1400, 1418, 1440, 1468, 1492, 1496, 1497, 1508, 1513, 1515, 1534, 1565, 1631, 1670, 2996, 3028, 3030, 3032, 3082, 3101, 3107, 3114, 3117, 3136, 3161, 3166, 3180, 3205, 3615
Zero-point energy: 144.3 kcal/mol
Entropy at 298.15 K (vibrations below 60 cm^-1 counted as 60): 434.5 J/(mol K)
Rotational constants (GHz): 3.093, 0.535, 0.507